Calculated interaction energies of CCN(C)C=O and CN(C)C, C···N (gas phase, molecules kept rigid in the shapes that they have in contact, zero with the same shapes far apart, from a machine-learned potential, ±0.4 kJ/mol)

distance (Å),energy (kJ/mol)
2.66,-11
2.86,-20
3.06,-22
3.26,-21
3.46,-18
3.76,-14
4.06,-11
4.56,-7
5.06,-4
6.06,-2
7.06,-1
9.06,0